**Geometry and vibrations (computed, isolated molecules, Å, at the energy minimum)**

**CS(=O)(=O)c1ccc([N+](=O)[O-])cc1, C7H7NO4S**

20
CS(=O)(=O)c1ccc([N+](=O)[O-])cc1
C -0.2878 -0.5110 -0.3722
O 1.5009 4.0273 -0.1475
H 2.9279 0.4502 0.1047
H -1.9560 0.7983 -0.6830
C 1.8622 0.5016 -0.0512
H -2.4081 -3.1769 1.0997
C -0.1203 1.8815 -0.3757
S -1.2813 -1.9710 -0.5168
N 2.0669 2.9506 -0.0420
H -0.9231 -2.4395 1.7663
C 1.2410 1.7363 -0.1569
H 1.5237 -1.6249 -0.1087
O -0.4203 -3.0436 -0.9141
O 3.2627 2.8013 0.1525
C -1.7983 -2.2768 1.1439
H -2.3870 -1.4342 1.4951
H -0.5465 2.8679 -0.4628
C 1.0809 -0.6410 -0.1614
C -0.8956 0.7352 -0.4868
O -2.4420 -1.6313 -1.2831

Vibrational wavenumbers, cm⁻¹: 31, 54, 66, 139, 171, 213, 243, 260, 316, 320, 415, 423, 446, 471, 531, 533, 571, 633, 692, 734, 754, 792, 858, 867, 882, 975, 976, 995, 1005, 1034, 1115, 1117, 1130, 1191, 1194, 1316, 1338, 1353, 1385, 1387, 1428, 1459, 1462, 1517, 1592, 1637, 1655, 3060, 3166, 3177, 3211, 3212, 3238, 3238
Zero-point energy: 88.6 kcal/mol
Entropy at 298.15 K (vibrations below 60 cm^-1 counted as 60): 450.9 J/(mol K)
Rotational constants (GHz): 2.146, 0.347, 0.320

**C[S@](=O)c1ccc(-c2cccs2)cc1, C11H10OS2**

24
C[S@](=O)c1ccc(-c2cccs2)cc1
C -1.1105 0.9934 -0.9773
C 1.2674 -0.2402 -0.2137
C -0.7372 -3.9582 2.0329
S 1.2850 -2.4036 2.1004
C -0.0078 -1.9808 1.0415
C -1.0162 -2.9083 1.1203
H -1.4032 -4.7843 2.2271
S 0.1186 2.9580 -2.4305
C 0.0452 -0.7733 0.2136
H -2.0879 -0.5309 0.1640
H 0.6525 5.1046 -1.6180
C 0.6147 4.1233 -1.1511
H 1.5948 3.8448 -0.7687
H 0.9416 -4.4560 3.3662
H -2.0170 1.4882 -1.2979
H 2.2538 1.2868 -1.3515
C 0.1128 1.5117 -1.3769
H -0.1354 4.0999 -0.3635
C 1.3042 0.8956 -1.0088
C -1.1390 -0.1397 -0.1755
H -1.9134 -2.8516 0.5230
O -1.2937 3.2690 -2.7484
H 2.1908 -0.7343 0.0570
C 0.4798 -3.8140 2.6359

Vibrational wavenumbers, cm⁻¹: 34, 50, 59, 96, 135, 178, 210, 231, 272, 328, 344, 395, 407, 424, 484, 511, 543, 592, 636, 647, 690, 709, 731, 743, 764, 833, 850, 864, 870, 919, 951, 967, 973, 979, 998, 1034, 1071, 1095, 1101, 1124, 1130, 1200, 1238, 1289, 1312, 1327, 1330, 1387, 1430, 1452, 1469, 1472, 1527, 1575, 1610, 1645, 3043, 3154, 3157, 3172, 3189, 3190, 3204, 3213, 3227, 3256
Zero-point energy: 113.0 kcal/mol
Entropy at 298.15 K (vibrations below 60 cm^-1 counted as 60): 476.9 J/(mol K)
Rotational constants (GHz): 1.983, 0.229, 0.212

**C[S@](=O)c1ccc(CC#N)cc1, C9H9NOS**

21
C[S@](=O)c1ccc(CC#N)cc1
C 3.0933 0.2835 -0.0849
N 3.7935 2.5568 -1.1749
H 1.1282 1.7126 -1.4012
H -4.4856 0.1727 0.8843
H -1.2798 1.1850 -1.5196
H 3.6401 -0.5174 -0.5841
C 1.0947 -1.0975 0.4940
O -3.0095 -2.2763 0.3431
H -0.6752 -2.2646 0.9348
H -2.9241 0.1089 1.7567
C 3.4971 1.5510 -0.6888
C -0.2608 -1.3950 0.4431
C 0.7419 0.8455 -0.8832
C 1.6034 0.0221 -0.1636
S -2.8466 -0.9799 -0.3529
C -1.1082 -0.5564 -0.2679
C -0.6162 0.5527 -0.9433
H 3.4158 0.2865 0.9566
H -3.1581 1.2690 0.4061
H 1.7635 -1.7444 1.0476
C -3.4075 0.2851 0.7982

Vibrational wavenumbers, cm⁻¹: 17, 52, 81, 107, 166, 192, 231, 288, 313, 338, 347, 366, 408, 451, 503, 534, 639, 669, 693, 715, 815, 824, 861, 948, 951, 959, 974, 986, 1000, 1036, 1096, 1124, 1131, 1202, 1210, 1244, 1300, 1328, 1331, 1354, 1438, 1451, 1470, 1472, 1533, 1622, 1649, 2302, 3044, 3058, 3098, 3155, 3158, 3173, 3175, 3196, 3200
Zero-point energy: 100.0 kcal/mol
Entropy at 298.15 K (vibrations below 60 cm^-1 counted as 60): 450.9 J/(mol K)
Rotational constants (GHz): 2.506, 0.375, 0.342

**C[S@](=O)c1ccc(CCl)cc1, C8H9ClOS**

20
C[S@](=O)c1ccc(CCl)cc1
H 2.6263 -0.6513 0.1897
O -3.1111 0.1872 1.7462
H -3.2614 -2.6388 1.1618
H -1.8621 1.4368 0.0979
C 0.6145 -0.7238 0.9270
C 1.6441 -0.1983 0.1601
C -2.3942 -2.1349 0.7418
C -0.8782 0.9877 0.0878
H -1.5481 -2.8168 0.6813
H -2.6287 -1.7128 -0.2331
C 2.5341 1.4726 -1.4795
S -1.9939 -0.7779 1.8554
Cl 2.6664 0.5935 -3.0414
H 0.7915 -1.5770 1.5696
H 3.4975 1.3649 -0.9911
C 0.1626 1.5077 -0.6745
H 2.3669 2.5153 -1.7293
C -0.6441 -0.1328 0.8699
C 1.4242 0.9189 -0.6473
H -0.0064 2.3798 -1.2924

Vibrational wavenumbers, cm⁻¹: 26, 50, 56, 138, 165, 215, 234, 306, 330, 349, 402, 408, 468, 538, 637, 643, 692, 712, 753, 829, 848, 867, 924, 952, 970, 976, 997, 1036, 1095, 1118, 1129, 1171, 1195, 1240, 1300, 1322, 1330, 1340, 1436, 1452, 1469, 1497, 1532, 1622, 1648, 3043, 3098, 3153, 3158, 3162, 3172, 3181, 3189, 3200
Zero-point energy: 95.5 kcal/mol
Entropy at 298.15 K (vibrations below 60 cm^-1 counted as 60): 442.8 J/(mol K)
Rotational constants (GHz): 2.321, 0.354, 0.344

**CSc1ccc(C#N)cc1, C8H7NS**

17
CSc1ccc(C#N)cc1
H 2.6618 1.7564 -0.2596
C 1.8024 1.1326 -0.0619
H -3.2200 -0.5932 -0.3780
C 1.7428 0.3886 1.1211
S -1.5966 0.2503 -1.9543
C 0.7663 1.0639 -0.9730
H -3.5689 -0.9911 -2.0671
C -0.3497 0.2537 -0.7238
C -2.7860 -0.9325 -1.3154
C 2.8171 0.4531 2.0666
N 3.6867 0.5055 2.8302
H 0.8161 1.6365 -1.8892
C -0.4063 -0.4852 0.4584
H 0.5898 -0.9908 2.2888
H -2.3365 -1.9152 -1.1944
H -1.2542 -1.1153 0.6773
C 0.6352 -0.4172 1.3745

Vibrational wavenumbers, cm⁻¹: 54, 87, 129, 214, 217, 259, 316, 378, 405, 444, 546, 549, 590, 652, 722, 750, 795, 834, 843, 967, 976, 985, 990, 1036, 1117, 1138, 1204, 1229, 1302, 1334, 1361, 1433, 1478, 1494, 1530, 1596, 1646, 2278, 3048, 3141, 3152, 3188, 3203, 3211, 3222
Zero-point energy: 80.1 kcal/mol
Entropy at 298.15 K (vibrations below 60 cm^-1 counted as 60): 400.5 J/(mol K)
Rotational constants (GHz): 4.106, 0.564, 0.498